Interaction energies of [C-]#N and CC(C)C, N···C, calculated (isolated molecules, molecules kept rigid in the shapes that they have in contact, zero with the same shapes far apart, from a machine-learned potential, ±0.4 kJ/mol)

distance (Å): interaction energy (kJ/mol)
- 3.10: -20.2
- 3.30: -26.5
- 3.50: -28.0
- 3.70: -27.0
- 3.90: -24.8
- 4.20: -20.7
- 4.50: -16.7
- 5.00: -11.4
- 5.50: -7.7
- 6.50: -3.5
- 7.50: -1.7
- 9.50: -0.7